**Isomers of C7H11ClO3S (calculated, gas phase, 298.15 K, machine-learned potential, ±0.01 eV)**

isomer,ΔH relative to the lowest isomer listed (eV)
CS(=O)(=O)[C@H]1CCC(=O)[C@@H](Cl)C1,0.077
CS(=O)(=O)[C@H]1CCC(=O)[C@H](Cl)C1,0.000